One bond to hydrogen stretched or pressed, computed positions (Å) and forces (eV/Å, ±0.009). Atoms in the order of the SMILES, hydrogens last

| molecule | bond | relaxed length (Å) | length (Å) | force on H, away from its neighbour (eV/Å) | energy above the relaxed shape (eV) |
| --- | --- | --- | --- | --- | --- |
| C=CCC[C@@H](N)F | C4–H14 | 1.092 | 0.962 | 6.254 | 0.359 |
| CSc1cccc(C(N)=O)c1 | C5–H16 | 1.080 | 1.405 | -4.772 | 1.043 |

C=CCC[C@@H](N)F

17
positions, forces
C 1.897 -0.858 1.533 -0.019 0.058 -0.036
C 1.557 0.261 0.893 0.038 -0.062 0.001
C 1.167 0.328 -0.551 0.012 -0.005 0.126
C -0.285 0.768 -0.737 1.082 -0.850 5.765
C -1.280 -0.241 -0.211 0.064 -0.004 0.180
N -2.611 0.195 -0.394 -0.005 0.017 -0.049
F -1.035 -1.464 -0.884 0.002 0.003 -0.024
H 1.920 -1.809 1.018 -0.001 -0.012 -0.007
H 2.159 -0.850 2.580 0.008 -0.005 0.021
H 1.536 1.197 1.443 -0.005 0.004 0.002
H 1.810 1.045 -1.065 0.009 0.008 -0.013
H 1.318 -0.643 -1.021 -0.004 0.000 0.000
H -0.466 1.713 -0.225 0.019 -0.022 0.101
H -0.469 0.905 -1.671 -1.159 0.888 -6.081
H -1.111 -0.464 0.841 -0.022 -0.013 -0.009
H -2.806 0.382 -1.368 -0.011 0.000 0.016
H -3.276 -0.484 -0.054 -0.010 -0.009 0.006

CSc1cccc(C(N)=O)c1

20
positions, forces
C 1.215 -1.882 -2.593 -0.003 0.016 -0.002
S 2.348 -1.485 -1.257 0.020 -0.004 -0.001
C 1.359 -0.493 -0.199 -0.081 0.033 0.006
C 1.981 0.015 0.948 0.260 0.104 0.304
C 1.272 0.807 1.836 1.893 1.501 3.295
C -0.070 1.098 1.605 0.070 0.175 0.319
C -0.693 0.592 0.469 0.095 -0.029 -0.016
C -2.128 0.863 0.139 -0.028 0.018 0.038
N -2.917 1.266 1.177 0.030 -0.005 0.011
O -2.559 0.751 -0.993 0.006 -0.010 -0.025
C 0.022 -0.192 -0.435 -0.048 -0.026 -0.063
H 1.785 -2.497 -3.285 0.006 -0.003 0.003
H 0.881 -0.984 -3.106 -0.002 -0.001 0.008
H 0.362 -2.450 -2.231 -0.003 -0.005 0.003
H 3.023 -0.210 1.135 -0.020 -0.005 -0.020
H 1.917 1.326 2.971 -2.191 -1.765 -3.854
H -0.603 1.743 2.289 -0.006 -0.002 -0.015
H -2.644 1.071 2.122 -0.002 0.005 -0.013
H -3.900 1.329 0.980 -0.013 -0.001 -0.002
H -0.501 -0.543 -1.312 0.015 0.004 0.021